Bond lengths and angles, calculated (gas phase, atoms numbered as in the SMILES, hydrogens last)

CCc1coc(C(=O)O)n1:

{"bond": "C1-C2", "length_angstrom": 1.526}
{"bond": "C2-C3", "length_angstrom": 1.488}
{"bond": "C3:C4", "length_angstrom": 1.355}
{"bond": "C4:O5", "length_angstrom": 1.365}
{"bond": "O5:C6", "length_angstrom": 1.338}
{"bond": "C6-C7", "length_angstrom": 1.486}
{"bond": "C7=O8", "length_angstrom": 1.195}
{"bond": "C7-O9", "length_angstrom": 1.339}
{"bond": "C6:N10", "length_angstrom": 1.296}
{"bond": "N10:C3", "length_angstrom": 1.391}
{"bond": "C1-H11", "length_angstrom": 1.088}
{"bond": "C1-H12", "length_angstrom": 1.088}
{"bond": "C1-H13", "length_angstrom": 1.089}
{"bond": "C2-H14", "length_angstrom": 1.091}
{"bond": "C2-H15", "length_angstrom": 1.090}
{"bond": "C4-H16", "length_angstrom": 1.073}
{"bond": "O9-H17", "length_angstrom": 0.969}

{"angle": "C1-C2-C3", "value_degrees": 112.0}
{"angle": "C2-C3-C4", "value_degrees": 130.3}
{"angle": "C2-C3-N10", "value_degrees": 122.1}
{"angle": "C4-C3-N10", "value_degrees": 107.6}
{"angle": "C3-C4-O5", "value_degrees": 109.0}
{"angle": "C4-O5-C6", "value_degrees": 103.8}
{"angle": "O5-C6-C7", "value_degrees": 119.9}
{"angle": "O5-C6-N10", "value_degrees": 115.0}
{"angle": "C7-C6-N10", "value_degrees": 125.1}
{"angle": "C6-C7-O8", "value_degrees": 124.0}
{"angle": "C6-C7-O9", "value_degrees": 112.3}
{"angle": "O8-C7-O9", "value_degrees": 123.6}
{"angle": "C6-N10-C3", "value_degrees": 104.6}

CCc1coc(C(C)C)n1:

{"bond": "C1-C2", "length_angstrom": 1.526}
{"bond": "C2-C3", "length_angstrom": 1.488}
{"bond": "C3:C4", "length_angstrom": 1.349}
{"bond": "C4:O5", "length_angstrom": 1.371}
{"bond": "O5:C6", "length_angstrom": 1.356}
{"bond": "C6-C7", "length_angstrom": 1.491}
{"bond": "C7-C8", "length_angstrom": 1.521}
{"bond": "C7-C9", "length_angstrom": 1.530}
{"bond": "C6:N10", "length_angstrom": 1.292}
{"bond": "N10:C3", "length_angstrom": 1.397}
{"bond": "C1-H11", "length_angstrom": 1.089}
{"bond": "C1-H12", "length_angstrom": 1.088}
{"bond": "C1-H13", "length_angstrom": 1.089}
{"bond": "C2-H14", "length_angstrom": 1.091}
{"bond": "C2-H15", "length_angstrom": 1.091}
{"bond": "C4-H16", "length_angstrom": 1.073}
{"bond": "C7-H17", "length_angstrom": 1.093}
{"bond": "C8-H18", "length_angstrom": 1.089}
{"bond": "C8-H19", "length_angstrom": 1.089}
{"bond": "C8-H20", "length_angstrom": 1.088}
{"bond": "C9-H21", "length_angstrom": 1.089}
{"bond": "C9-H22", "length_angstrom": 1.090}
{"bond": "C9-H23", "length_angstrom": 1.088}

{"angle": "C1-C2-C3", "value_degrees": 112.0}
{"angle": "C2-C3-C4", "value_degrees": 130.3}
{"angle": "C2-C3-N10", "value_degrees": 121.5}
{"angle": "C4-C3-N10", "value_degrees": 108.2}
{"angle": "C3-C4-O5", "value_degrees": 108.5}
{"angle": "C4-O5-C6", "value_degrees": 104.3}
{"angle": "O5-C6-C7", "value_degrees": 117.2}
{"angle": "O5-C6-N10", "value_degrees": 114.0}
{"angle": "C7-C6-N10", "value_degrees": 128.8}
{"angle": "C6-C7-C8", "value_degrees": 110.5}
{"angle": "C6-C7-C9", "value_degrees": 110.2}
{"angle": "C8-C7-C9", "value_degrees": 111.4}
{"angle": "C6-N10-C3", "value_degrees": 104.9}